Bonds broken and formed, computed (isolated molecules, 298.15 K, bond dissociation enthalpies in kJ/mol, ±1.8 kJ/mol):

CC(=O)C=C=O + N → CC(N)=O + C=C=O; broken C-C in CC(=O)C=C=O 385, N-H in N 449; formed C-N in CC(N)=O 410, C-H in C=C=O 443; ΔH 834 - 853 = -19 kJ/mol